## Conformers (calculated, gas phase, atoms numbered as in the SMILES, hydrogens last, from a machine-learned potential, ±0.004 eV)

### CN(C)[C@@H]1CC[C@@H]2C[C@@H](F)CS[C@@H]2CC1

| conformer | shape | energy above the lowest (eV) |
| --- | --- | --- |
| 1 | C1-N2-C4-C5 53°; C6 on C7 axial; F10 on C9 equatorial; C14 on C13 equatorial | 0.000 |
| 2 | C1-N2-C4-C5 -54°; C6 on C7 axial; F10 on C9 equatorial; C14 on C13 equatorial | 0.038 |
| 3 | C1-N2-C4-C5 68°; C6 on C7 axial; F10 on C9 equatorial; C14 on C13 equatorial | 0.085 |
| 4 | C1-N2-C4-C5 -170°; C6 on C7 equatorial; F10 on C9 axial; C14 on C13 axial | 0.133 |
| 5 | C1-N2-C4-C5 -171°; C6 on C7 axial; F10 on C9 equatorial; C14 on C13 equatorial | 0.135 |

### CN(C)[C@@H]1CC[C@@H]2C[C@@H](F)CS[C@H]2CC1

| conformer | shape | energy above the lowest (eV) |
| --- | --- | --- |
| 1 | C1-N2-C4-C5 -170°; C6 on C7 equatorial; F10 on C9 axial; C14 on C13 equatorial | 0.000 |
| 2 | C1-N2-C4-C5 -62°; C6 on C7 equatorial; F10 on C9 axial; C14 on C13 equatorial | 0.001 |
| 3 | C1-N2-C4-C5 180° | 0.018 |
| 4 | C1-N2-C4-C5 -74° | 0.019 |
| 5 | C1-N2-C4-C5 -172° | 0.025 |

### CN(C)[C@@H]1CC[C@H]2C[C@@H](F)CS[C@@H]2CC1

| conformer | shape | energy above the lowest (eV) |
| --- | --- | --- |
| 1 | C1-N2-C4-C5 -157°; C6 on C7 equatorial; F10 on C9 equatorial; C14 on C13 equatorial | 0.000 |
| 2 | C1-N2-C4-C5 -180°; C6 on C7 equatorial; F10 on C9 equatorial; C14 on C13 equatorial | 0.010 |
| 3 | C1-N2-C4-C5 -155°; C6 on C7 equatorial; F10 on C9 equatorial; C14 on C13 equatorial | 0.022 |
| 4 | C1-N2-C4-C5 -41°; C6 on C7 equatorial; F10 on C9 equatorial; C14 on C13 equatorial | 0.078 |
| 5 | C1-N2-C4-C5 -62°; C6 on C7 equatorial; F10 on C9 equatorial; C14 on C13 equatorial | 0.138 |

### CN(C)[C@@H]1CC[C@@H]2C[C@@H](SC[C@@H]3CCC[C@H]3[N+](=O)[O-])CN[C@@H]2S1

| conformer | shape | energy above the lowest (eV) |
| --- | --- | --- |
| 1 | C1-N2-C4-C5 65°; C8-C9-S10-C11 -155°; C9-S10-C11-C12 55°; S10-C11-C12-C13 166°; C15-C16-N17-O18 62° | 0.000 |
| 2 | C1-N2-C4-C5 65°; C8-C9-S10-C11 -43°; C9-S10-C11-C12 -87°; S10-C11-C12-C13 -177°; C15-C16-N17-O18 68°; N2 on C4 equatorial; C8 on C7 axial; N21 on C22 equatorial; C6 on C7 equatorial; S10 on C9 axial; S23 on C22 axial | 0.019 |
| 3 | C1-N2-C4-C5 -169°; C8-C9-S10-C11 -157°; C9-S10-C11-C12 69°; S10-C11-C12-C13 171°; C15-C16-N17-O18 88°; N2 on C4 equatorial; C8 on C7 axial; N21 on C22 equatorial; C6 on C7 equatorial; S10 on C9 axial; S23 on C22 axial | 0.035 |
| 4 | C1-N2-C4-C5 46°; C8-C9-S10-C11 -55°; C9-S10-C11-C12 -61°; S10-C11-C12-C13 -66°; C15-C16-N17-O18 -159° | 0.165 |
| 5 | C1-N2-C4-C5 -174°; C8-C9-S10-C11 -67°; C9-S10-C11-C12 -167°; S10-C11-C12-C13 -173°; C15-C16-N17-O18 -98° | 0.177 |

### CN(C)[C@@H]1CC[C@@H]2C[C@@H](SC[C@H]3CCC[C@@H]3[N+](=O)[O-])CN[C@H]2S1

| conformer | shape | energy above the lowest (eV) |
| --- | --- | --- |
| 1 | C1-N2-C4-C5 58°; C8-C9-S10-C11 -58°; C9-S10-C11-C12 -52°; S10-C11-C12-C13 -169°; C15-C16-N17-O18 166° | 0.000 |
| 2 | C1-N2-C4-C5 57°; C8-C9-S10-C11 -170°; C9-S10-C11-C12 74°; S10-C11-C12-C13 64°; C15-C16-N17-O18 -23° | 0.011 |
| 3 | C1-N2-C4-C5 58°; C8-C9-S10-C11 -172°; C9-S10-C11-C12 167°; S10-C11-C12-C13 64°; C15-C16-N17-O18 160° | 0.074 |
| 4 | C1-N2-C4-C5 -82°; C8-C9-S10-C11 106°; C9-S10-C11-C12 -90°; S10-C11-C12-C13 -179°; C15-C16-N17-O18 118° | 0.117 |
| 5 | C1-N2-C4-C5 -80°; C8-C9-S10-C11 -90°; C9-S10-C11-C12 -69°; S10-C11-C12-C13 -173°; C15-C16-N17-O18 -86° | 0.155 |

### CN(C)[C@@H]1CC[C@@H]2C[C@H](SC[C@@H]3CCC[C@@H]3[N+](=O)[O-])CN[C@H]2S1

| conformer | shape | energy above the lowest (eV) |
| --- | --- | --- |
| 1 | C1-N2-C4-C5 57°; C8-C9-S10-C11 73°; C9-S10-C11-C12 -151°; S10-C11-C12-C13 -174°; C15-C16-N17-O18 111° | 0.000 |
| 2 | C1-N2-C4-C5 58°; C8-C9-S10-C11 170°; C9-S10-C11-C12 -171°; S10-C11-C12-C13 -66°; C15-C16-N17-O18 -32° | 0.010 |
| 3 | C1-N2-C4-C5 -175°; C8-C9-S10-C11 76°; C9-S10-C11-C12 94°; S10-C11-C12-C13 -67°; C15-C16-N17-O18 147° | 0.023 |
| 4 | C1-N2-C4-C5 57°; C8-C9-S10-C11 59°; C9-S10-C11-C12 62°; S10-C11-C12-C13 178°; C15-C16-N17-O18 100° | 0.040 |
| 5 | C1-N2-C4-C5 -163°; C8-C9-S10-C11 -69°; C9-S10-C11-C12 163°; S10-C11-C12-C13 -65°; C15-C16-N17-O18 158°; N2 on C4 axial; C8 on C7 equatorial; N21 on C22 equatorial; C6 on C7 equatorial; S10 on C9 equatorial; S23 on C22 equatorial | 0.049 |